Distorted molecules: calculated positions (Å), relaxed positions (Å), forces (eV/Å, ±0.009) and work on the way back, half of force times distance (eV); atoms in the order of the SMILES, hydrogens last

C=C(C)[C@@H]1CC[C@@H]1c1ccc(OC)cc1:

atom x y z x0 y0 z0 Fx Fy Fz work
C1 0.182 0.374 3.164 0.168 0.225 3.042 -10.910 -9.886 -7.052 1.243
C2 0.029 -0.869 2.262 0.149 -0.804 2.191 5.850 5.454 2.243 0.449
C3 -1.137 -1.476 1.725 -1.142 -1.451 1.779 -2.084 -0.976 7.101 0.185
C4 1.315 -1.366 1.646 1.378 -1.392 1.559 1.032 -3.152 -1.613 0.144
C5 2.701 -0.789 1.999 2.741 -0.839 2.026 -0.716 -1.146 -0.415 0.009
C6 2.671 0.135 0.818 2.730 0.137 0.832 6.191 1.082 -1.091 0.176
C7 1.894 -0.818 0.059 1.716 -0.793 0.134 -9.994 5.994 3.194 1.084
C8 0.536 -0.205 -0.690 0.638 -0.252 -0.750 6.265 -9.460 -2.414 0.614
C9 0.064 0.947 -0.519 0.047 0.989 -0.537 -4.942 7.032 0.151 0.188
C10 -1.057 1.438 -1.283 -0.999 1.448 -1.339 3.034 -1.590 1.705 0.032
C11 -1.461 0.641 -2.308 -1.470 0.654 -2.378 -0.297 8.111 5.949 -0.154
O12 -2.338 0.951 -3.089 -2.484 1.002 -3.217 -9.034 4.517 -6.419 1.185
C13 -2.996 2.198 -2.943 -3.071 2.272 -3.015 1.652 1.195 -9.539 0.326
C14 -0.997 -0.444 -2.594 -0.888 -0.592 -2.612 8.335 -15.823 -2.086 1.644
C15 0.074 -1.022 -1.788 0.151 -1.028 -1.808 -0.409 0.102 -0.918 -0.007
H16 1.016 0.645 3.373 1.087 0.701 3.355 9.534 3.653 2.895 0.415
H17 -0.805 0.516 3.494 -0.753 0.616 3.452 -0.591 1.447 1.166 0.032
H18 -1.934 -0.827 2.152 -1.994 -0.960 2.244 -0.413 -1.188 -0.435 0.071
H19 -1.139 -2.570 2.063 -1.146 -2.504 2.067 -0.532 1.438 -0.410 0.048
H20 -1.140 -1.429 0.766 -1.266 -1.412 0.696 -0.131 0.188 -6.243 0.228
H21 1.301 -2.587 1.579 1.283 -2.480 1.560 -0.084 2.744 0.400 0.144
H22 2.810 -0.483 2.978 2.801 -0.425 3.029 0.441 1.138 2.081 0.084
H23 3.414 -1.576 1.822 3.517 -1.594 1.912 0.377 -0.259 -0.017 0.021
H24 2.385 1.142 1.021 2.275 1.086 1.108 -1.232 0.383 -0.061 0.054
H25 3.777 0.359 0.278 3.665 0.329 0.311 -2.435 -0.656 1.430 0.170
H26 2.238 -1.590 -0.381 2.265 -1.562 -0.412 2.833 -4.943 -3.142 0.018
H27 0.359 1.619 0.225 0.391 1.617 0.271 0.850 0.665 1.121 0.039
H28 -1.427 2.392 -1.110 -1.428 2.418 -1.139 -0.611 1.354 0.307 0.013
H29 -2.294 3.081 -3.119 -2.337 3.069 -3.139 -0.509 -1.243 -0.170 0.020
H30 -3.963 2.422 -3.724 -3.842 2.369 -3.771 2.987 -1.402 1.665 0.179
H31 -3.383 2.405 -2.124 -3.523 2.346 -2.024 -3.328 0.822 7.983 0.608
H32 -1.311 -1.128 -3.492 -1.258 -1.196 -3.428 0.264 1.892 1.783 0.000
H33 0.602 -2.051 -2.093 0.595 -1.997 -2.001 -1.392 2.508 0.851 0.112

Sum of the work: 9.374 eV. Energy above the relaxed shape: 9.249 eV

O=N[C@@H](CCCl)B(O)O:

atom x y z x0 y0 z0 Fx Fy Fz work
O1 1.911 -1.623 -0.575 1.882 -1.711 -0.545 1.173 -1.950 -1.515 0.046
N2 1.532 -0.827 0.194 1.464 -0.833 0.180 -2.224 2.030 1.480 0.059
C3 0.069 -0.274 -0.197 0.140 -0.304 -0.213 3.349 -0.035 -0.703 0.125
C4 -0.381 0.647 0.867 -0.378 0.595 0.896 -1.464 -2.711 1.171 0.085
C5 -0.610 -0.158 2.202 -0.640 -0.144 2.193 -3.134 2.254 -1.167 0.068
Cl6 -2.028 -1.347 1.993 -1.953 -1.346 1.997 0.958 0.711 0.119 0.037
B7 0.300 0.368 -1.627 0.225 0.381 -1.656 -2.186 1.790 -0.929 0.107
O8 0.944 -0.204 -2.691 0.914 -0.177 -2.677 -0.230 0.535 1.027 0.018
O9 -0.459 1.567 -1.805 -0.450 1.544 -1.838 1.651 -1.470 -1.334 0.046
H10 -0.488 -1.164 -0.338 -0.513 -1.176 -0.340 -0.815 -0.869 0.087 0.015
H11 -1.305 1.100 0.527 -1.284 1.096 0.563 -0.024 0.415 0.354 0.005
H12 0.377 1.329 1.076 0.363 1.373 1.098 1.086 1.533 0.228 0.029
H13 0.196 -0.721 2.525 0.235 -0.693 2.527 1.528 -0.950 0.519 0.017
H14 -0.966 0.583 2.952 -0.961 0.534 2.978 0.380 -0.871 -0.246 0.019
H15 1.382 -0.991 -2.355 1.341 -0.999 -2.419 0.136 -0.264 -0.274 0.007
H16 -0.370 1.829 -2.754 -0.382 1.860 -2.742 -0.182 -0.148 1.179 0.006

Sum of the work: 0.690 eV. Energy above the relaxed shape: 0.718 eV